**Electron affinities of radicals (calculated, isolated molecules, 298.15 K, machine-learned potential, ±0.02 eV)**

| radical | anion | electron affinity (eV) |
| --- | --- | --- |
| CC(C)(C)C[N]CCN | CC(C)(C)C[N-]CCN | 1.092 |
| CC(C)(C)CNCC[NH] | CC(C)(C)CNCC[NH-] | 1.003 |
| [CH2]C(=O)OC=CCl | [CH2-]C(=O)OC=CCl | 2.361 |
| [O]C(=O)C1C=CC=C1 | O=C([O-])C1C=CC=C1 | 3.607 |
| O=C(O)[C]1C=CC=C1 | O=C(O)[c-]1cccc1 | 2.587 |
| [CH2]C(=O)NC(N)=O | [CH2-]C(=O)NC(N)=O | 2.314 |
| CC(=O)[N]C(N)=O | CC(=O)[N-]C(N)=O | 3.559 |
| CC(=O)NC([NH])=O | CC(=O)NC([NH-])=O | 3.334 |
| [O]c1ncon1 | [O-]c1ncon1 | 3.121 |
| [CH2]C(=O)OC1CCC1 | [CH2-]C(=O)OC1CCC1 | 1.756 |